Computed positions (Å), relaxed molecules. Atoms in no particular order

24
C7H12F3NO
C 0.667 0.238 -0.341
H 0.905 -0.142 1.739
H 2.100 0.688 -2.659
F -1.800 1.524 -0.810
C -1.929 -1.710 0.491
H -1.419 -2.345 -0.220
O 0.304 1.622 -0.075
C 0.360 -0.580 0.900
H 2.433 -0.835 -0.833
H 0.765 -1.582 0.743
H -2.943 -1.454 0.224
H -0.880 -2.663 2.204
F -0.273 2.191 -2.153
H -1.600 0.243 1.452
H 2.354 1.960 -1.686
C -0.626 2.166 -0.859
C -1.105 -0.690 1.220
H 0.077 -0.117 -1.188
H -2.400 -1.776 2.664
C -1.604 -1.902 1.948
F -0.822 3.414 -0.466
H 2.702 0.556 0.200
C 2.152 0.209 -0.676
N 2.583 0.985 -1.822

Bonds of each atom but hydrogen, with their lengths:
C1: O7 1.455, C8 1.518, H18 1.092, C23 1.523
F4: C16 1.339
C5: H6 1.081, H11 1.079, C17 1.500, C20 1.505
O7: C1 1.455, C16 1.332
C8: C1 1.518, H2 1.092, H10 1.092, C17 1.504
F13: C16 1.342
C16: F4 1.339, O7 1.332, F13 1.342, F21 1.323
C17: C5 1.500, C8 1.504, H14 1.081, C20 1.499
C20: C5 1.505, H12 1.081, C17 1.499, H19 1.078
F21: C16 1.323
C23: C1 1.523, H9 1.092, H22 1.091, N24 1.450
N24: H3 1.011, H15 1.011, C23 1.450

SMILES: NC[C@@H](CC1CC1)OC(F)(F)F

Atoms in the order of the SMILES: N24, C23, C1, C8, C17, C5, C20, O7, C16, F21, F13, F4

15
C4H6FNO2S
H 2.824 1.029 -1.235
H -1.549 -0.650 2.175
H -3.010 -0.542 -0.087
H 2.719 -0.428 -0.213
S 0.976 1.166 0.195
H 0.631 -1.087 0.989
F -1.528 1.264 1.670
O 0.177 2.003 -0.719
C -0.008 -0.318 0.561
C -0.909 -0.763 -0.608
C -1.336 -0.038 1.302
H 1.620 -0.235 -1.625
C 2.158 0.274 -0.828
O -0.735 -1.261 -1.682
N -2.030 -0.412 0.104

Bonds of each atom but hydrogen, with their lengths:
S5: O8 1.475, C9 1.818, C13 1.800
F7: C11 1.367
O8: S5 1.475
C9: S5 1.818, H6 1.088, C10 1.542, C11 1.546
C10: C9 1.542, O14 1.197, N15 1.374
C11: H2 1.087, F7 1.367, C9 1.546, N15 1.434
C13: H1 1.086, H4 1.089, S5 1.800, H12 1.088
O14: C10 1.197
N15: H3 1.007, C10 1.374, C11 1.434

Double bonds: S5=O8, C10=O14

SMILES: C[S@@](=O)[C@@H]1C(=O)N[C@@H]1F

Atoms in the order of the SMILES: C13, S5, O8, C9, C10, O14, N15, C11, F7

12
C4H5Cl2N
C 0.806 1.426 0.375
H -0.059 -0.892 1.548
H -1.234 0.430 1.729
C -0.793 -0.279 1.036
H 0.933 0.101 -1.973
N 1.555 2.194 0.809
Cl -2.096 -1.352 0.474
H -0.264 -1.151 -1.568
C -0.160 0.453 -0.145
C 0.484 -0.474 -1.170
Cl 1.770 -1.467 -0.448
H -0.942 1.011 -0.667

Bonds of each atom but hydrogen, with their lengths:
C1: N6 1.157, C9 1.466
C4: H2 1.085, H3 1.085, Cl7 1.779, C9 1.527
N6: C1 1.157
Cl7: C4 1.779
C9: C1 1.466, C4 1.527, C10 1.525, H12 1.093
C10: H5 1.085, H8 1.085, C9 1.525, Cl11 1.778
Cl11: C10 1.778

Triple bond: C1#N6

SMILES: N#CC(CCl)CCl

Atoms in the order of the SMILES: N6, C1, C9, C10, Cl11, C4, Cl7

26
C12H10ClNO2
N -2.332 4.702 -1.472
C -0.713 -4.018 0.854
Cl -1.842 -5.320 0.997
C 1.857 0.454 0.178
C 2.084 -0.825 0.545
C 1.103 -1.912 0.630
C -0.858 2.905 -0.799
H -0.230 4.877 -1.419
H 3.097 -1.088 0.828
H -1.597 -3.269 -0.947
O -2.371 5.866 -1.854
H 0.025 -1.420 -1.165
C -0.820 -3.132 -0.209
C 0.432 2.317 -0.545
C 0.299 -3.885 1.797
C 1.205 -2.842 1.671
C 0.088 -2.087 -0.317
H 2.708 1.124 0.138
O -3.311 3.990 -1.295
H -1.746 2.306 -0.644
C -1.012 4.163 -1.225
H 1.997 -2.737 2.400
H 1.312 2.926 -0.714
H 0.373 -4.591 2.610
H -0.319 0.454 0.060
C 0.572 1.045 -0.111

Bonds of each atom but hydrogen, with their lengths:
N1: O11 1.226, O19 1.223, C21 1.447
C2: Cl3 1.729, C13 1.388, C15 1.390
Cl3: C2 1.729
C4: C5 1.350, H18 1.084, C26 1.444
C5: C4 1.350, C6 1.467, H9 1.084
C6: C5 1.467, C16 1.400, C17 1.399
C7: C14 1.440, H20 1.082, C21 1.337
O11: N1 1.226
C13: C2 1.388, H10 1.080, C17 1.389
C14: C7 1.440, H23 1.083, C26 1.351
C15: C2 1.390, C16 1.387, H24 1.079
C16: C6 1.400, C15 1.387, H22 1.082
C17: C6 1.399, H12 1.081, C13 1.389
O19: N1 1.223
C21: N1 1.447, C7 1.337, H8 1.077
C26: C4 1.444, C14 1.351, H25 1.083

Double bonds: N1=O19, C4=C5, C7=C21, C14=C26
Aromatic bonds: C2:C13, C2:C15, C6:C16, C6:C17, C13:C17, C15:C16

SMILES: O=[N+]([O-])/C=C/C=C/C=C\c1ccc(Cl)cc1

Atoms in the order of the SMILES: O19, N1, O11, C21, C7, C14, C26, C4, C5, C6, C17, C13, C2, Cl3, C15, C16